**Enthalpies of isomers, calculated (isolated molecules, 298.15 K)**

C7H9NO (±0.19 kcal/mol)

isomer	relative enthalpy (kcal/mol)
C#CC/N=C/CC(C)=O	0.0
C#CC/N=C\CC(C)=O	3.0

C13H27N3O2S2 (±0.9 kcal/mol)

isomer	relative enthalpy (kcal/mol)
CS(=O)(=O)[C@H]1C[C@H](N)N[C@H](CCC[C@@H]2CCCSC2)N1	0.0
CN[C@H](SC)N(C)[C@H]1CN[C@H]2C[C@@H](OC)[C@](O)(SC)[C@H]12	42.5

C11H11ClO3 (±0.2 kcal/mol)

isomer	relative enthalpy (kcal/mol)
CC(=O)O/C=C(/O)Cc1ccc(Cl)cc1	3.5
CC(=O)O/C=C(\O)Cc1ccc(Cl)cc1	0.0

C11H13N4O2PS (±0.3 kcal/mol)

isomer	relative enthalpy (kcal/mol)
COc1ccccc1/N=C(\O)C[P@](C)c1nnns1	0.0
COc1ccccc1/N=C(/O)C[P@](C)c1nnns1	2.4

C10H12O3 (±0.6 kcal/mol)

isomer	relative enthalpy (kcal/mol)
CO[C@H](CC(=O)O)c1ccccc1	8.4
O=C(O)C[C@H](CO)c1ccccc1	0.0
CO[C@H](OC(C)=O)c1ccccc1	13.2
O=C(O)[C@H](CCO)c1ccccc1	0.9
COC[C@H](C(=O)O)c1ccccc1	11.3

C8H12ClN (±0.2 kcal/mol)

isomer	relative enthalpy (kcal/mol)
C=C[C@H](N/C=C\Cl)C(=C)C	0.0
C=C[C@H](N/C=C/Cl)C(=C)C	3.2